A relaxed molecule, calculated positions (Å). Atoms in no particular order

atom x y z
H1 -1.764 -1.524 -3.494
C2 -0.149 -1.173 0.269
H3 0.909 2.243 2.636
H4 -1.062 1.944 0.461
H5 1.476 -0.154 2.199
H6 1.299 2.644 0.953
C7 -0.424 1.300 1.063
H8 0.682 0.563 -0.660
N9 0.438 -2.173 -0.625
H10 1.087 -1.702 -1.250
C11 1.553 0.503 1.333
C12 0.403 0.213 0.336
H13 2.573 0.482 0.958
H14 -0.122 0.092 -2.835
C15 0.900 1.874 1.613
H16 -1.020 0.853 1.860
H17 -1.687 -2.417 -0.655
C18 -0.941 -1.665 -0.892
H19 -0.415 -1.589 1.236
H20 -2.408 0.327 -2.111
Si21 -1.328 -0.640 -2.395

Bonds of each atom but hydrogen, with their lengths:
C2: N9 1.464, C12 1.493, C18 1.489, H19 1.086
C7: H4 1.088, C12 1.547, C15 1.544, H16 1.091
N9: C2 1.464, H10 1.017, C18 1.494
C11: H5 1.090, C12 1.549, H13 1.087, C15 1.544
C12: C2 1.493, C7 1.547, H8 1.092, C11 1.549
C15: H3 1.088, H6 1.090, C7 1.544, C11 1.544
C18: C2 1.489, N9 1.494, H17 1.085, Si21 1.860
Si21: H1 1.476, H14 1.478, C18 1.860, H20 1.477

SMILES: [SiH3][C@H]1N[C@H]1C1CCC1

Atoms in the order of the SMILES: Si21, C18, N9, C2, C12, C11, C15, C7